# Reaction thermochemistry, calculated (isolated molecules, 298.15 K, ±0.8 kcal/mol)

| reaction | type | reaction enthalpy (kcal/mol) |
| --- | --- | --- |
| COC(=O)C1CCC(F)C(N)C1 + C (methane) ⇌ CC1CCC(F)C(N)C1 + COC=O (methyl formate) | exchange of groups with methane | 8.4 |
| c1ccc2c(c1)CCCC1CCCCCC21 + O[N+](=O)[O-] (nitric acid) ⇌ O=[N+]([O-])c1ccc2c(c1)C1CCCCCC1CCC2 + O (water) | nitration of the aromatic ring with nitric acid | -31.0 |
| C=C(c1ccc(C#N)cc1)C1CC1 + C (methane) ⇌ C#N (hydrogen cyanide) + C=C(c1ccc(C)cc1)C1CC1 | exchange of groups with methane | 9.4 |